# Bond dissociation enthalpies, calculated (gas phase, 298.15 K, ±2 kJ/mol)

## C=Cc1cccc(C=CCCl)c1

| bond | radicals formed | bond dissociation enthalpy (kJ/mol) |
| --- | --- | --- |
| C-C | C=Cc1c[c]ccc1 + [CH]=CCCl | 490 |
| C-C | vinyl radical ([CH]=C) + ClCC=Cc1c[c]ccc1 | 485 |
| C-H | C=Cc1[c]ccc(C=CCCl)c1 + hydrogen atom ([H]) | 474 |
| C-H | C=Cc1c[c]cc(C=CCCl)c1 + hydrogen atom ([H]) | 472 |
| C-H | C=Cc1cc[c]c(C=CCCl)c1 + hydrogen atom ([H]) | 471 |
| C-H | C=Cc1[c]c(C=CCCl)ccc1 + hydrogen atom ([H]) | 470 |
| C-H | [CH]=Cc1cccc(C=CCCl)c1 + hydrogen atom ([H]) | 464 |
| C-H | C=Cc1cccc(C=[C]CCl)c1 + hydrogen atom ([H]) | 453 |
| C-H | C=Cc1cccc([C]=CCCl)c1 + hydrogen atom ([H]) | 436 |
| C-H | C=[C]c1cccc(C=CCCl)c1 + hydrogen atom ([H]) | 432 |
| C-C | [CH]=Cc1cccc(C=C)c1 + [CH2]Cl | 416 |
| C-H | C=Cc1cccc(C=C[CH]Cl)c1 + hydrogen atom ([H]) | 338 |
| C-Cl | [CH2]C=Cc1cccc(C=C)c1 + chlorine atom ([Cl]) | 272 |

## C=Cc1cccc(C=CCF)c1

| bond | radicals formed | bond dissociation enthalpy (kJ/mol) |
| --- | --- | --- |
| C-C | C=Cc1c[c]ccc1 + [CH]=CCF | 489 |
| C-C | vinyl radical ([CH]=C) + FCC=Cc1c[c]ccc1 | 485 |
| C-H | C=Cc1c[c]cc(C=CCF)c1 + hydrogen atom ([H]) | 472 |
| C-H | C=Cc1cc[c]c(C=CCF)c1 + hydrogen atom ([H]) | 471 |
| C-H | C=Cc1[c]ccc(C=CCF)c1 + hydrogen atom ([H]) | 471 |
| C-H | C=Cc1[c]c(C=CCF)ccc1 + hydrogen atom ([H]) | 471 |
| C-H | [CH]=Cc1cccc(C=CCF)c1 + hydrogen atom ([H]) | 468 |
| C-H | C=Cc1cccc(C=[C]CF)c1 + hydrogen atom ([H]) | 460 |
| C-H | C=Cc1cccc([C]=CCF)c1 + hydrogen atom ([H]) | 436 |
| C-H | C=[C]c1cccc(C=CCF)c1 + hydrogen atom ([H]) | 432 |
| C-C | [CH]=Cc1cccc(C=C)c1 + [CH2]F | 427 |
| C-F | [CH2]C=Cc1cccc(C=C)c1 + fluorine atom ([F]) | 388 |
| C-H | C=Cc1cccc(C=C[CH]F)c1 + hydrogen atom ([H]) | 334 |

## C=Cc1cccc(C=CCN(C)C)c1

| bond | radicals formed | bond dissociation enthalpy (kJ/mol) |
| --- | --- | --- |
| C-C | C=Cc1c[c]ccc1 + [CH]=CCN(C)C | 489 |
| C-C | vinyl radical ([CH]=C) + CN(C)CC=Cc1c[c]ccc1 | 484 |
| C-H | C=Cc1c[c]cc(C=CCN(C)C)c1 + hydrogen atom ([H]) | 471 |
| C-H | C=Cc1cc[c]c(C=CCN(C)C)c1 + hydrogen atom ([H]) | 470 |
| C-H | C=Cc1[c]ccc(C=CCN(C)C)c1 + hydrogen atom ([H]) | 470 |
| C-H | C=Cc1[c]c(C=CCN(C)C)ccc1 + hydrogen atom ([H]) | 467 |
| C-H | [CH]=Cc1cccc(C=CCN(C)C)c1 + hydrogen atom ([H]) | 464 |
| C-H | C=Cc1cccc(C=[C]CN(C)C)c1 + hydrogen atom ([H]) | 457 |
| C-H | C=Cc1cccc([C]=CCN(C)C)c1 + hydrogen atom ([H]) | 438 |
| C-H | C=[C]c1cccc(C=CCN(C)C)c1 + hydrogen atom ([H]) | 432 |
| C-C | [CH]=Cc1cccc(C=C)c1 + [CH2]N(C)C | 390 |
| C-H | [CH2]N(C)CC=Cc1cccc(C=C)c1 + hydrogen atom ([H]) | 387 |
| C-N | C=Cc1cccc(C=CC[N]C)c1 + methyl radical ([CH3]) | 333 |
| C-H | C=Cc1cccc(C=C[CH]N(C)C)c1 + hydrogen atom ([H]) | 311 |
| C-N | [CH2]C=Cc1cccc(C=C)c1 + C[N]C | 255 |

## C=Cc1cccc(C=CCNC(C)=O)c1

| bond | radicals formed | bond dissociation enthalpy (kJ/mol) |
| --- | --- | --- |
| C-C | C=Cc1c[c]ccc1 + [CH]=CCNC(C)=O | 488 |
| C-C | vinyl radical ([CH]=C) + CC(=O)NCC=Cc1c[c]ccc1 | 484 |
| C-H | C=Cc1c[c]cc(C=CCNC(C)=O)c1 + hydrogen atom ([H]) | 471 |
| C-H | C=Cc1[c]ccc(C=CCNC(C)=O)c1 + hydrogen atom ([H]) | 471 |
| C-H | C=Cc1cc[c]c(C=CCNC(C)=O)c1 + hydrogen atom ([H]) | 471 |
| C-H | C=Cc1[c]c(C=CCNC(C)=O)ccc1 + hydrogen atom ([H]) | 470 |
| C-H | [CH]=Cc1cccc(C=CCNC(C)=O)c1 + hydrogen atom ([H]) | 464 |
| C-H | C=Cc1cccc(C=[C]CNC(C)=O)c1 + hydrogen atom ([H]) | 453 |
| N-H | C=Cc1cccc(C=CC[N]C(C)=O)c1 + hydrogen atom ([H]) | 452 |
| C-H | C=[C]c1cccc(C=CCNC(C)=O)c1 + hydrogen atom ([H]) | 431 |
| C-H | C=Cc1cccc([C]=CCNC(C)=O)c1 + hydrogen atom ([H]) | 423 |
| C-H | [CH2]C(=O)NCC=Cc1cccc(C=C)c1 + hydrogen atom ([H]) | 412 |
| C-N | C=Cc1cccc(C=CC[NH])c1 + acetyl radical (C[C]=O) | 404 |
| C-C | [CH]=Cc1cccc(C=C)c1 + [CH2]NC(C)=O | 395 |
| C-C | C=Cc1cccc(C=CCN[C]=O)c1 + methyl radical ([CH3]) | 369 |
| C-N | [CH2]C=Cc1cccc(C=C)c1 + CC([NH])=O | 319 |
| C-H | C=Cc1cccc(C=C[CH]NC(C)=O)c1 + hydrogen atom ([H]) | 316 |

## C=Cc1cccc(C=CCS(C)(=O)=O)c1

| bond | radicals formed | bond dissociation enthalpy (kJ/mol) |
| --- | --- | --- |
| C-C | C=Cc1c[c]ccc1 + [CH]=CCS(C)(=O)=O | 492 |
| C-C | vinyl radical ([CH]=C) + CS(=O)(=O)CC=Cc1c[c]ccc1 | 486 |
| C-H | C=Cc1c[c]cc(C=CCS(C)(=O)=O)c1 + hydrogen atom ([H]) | 472 |
| C-H | C=Cc1cc[c]c(C=CCS(C)(=O)=O)c1 + hydrogen atom ([H]) | 472 |
| C-H | C=Cc1[c]ccc(C=CCS(C)(=O)=O)c1 + hydrogen atom ([H]) | 471 |
| C-H | C=Cc1[c]c(C=CCS(C)(=O)=O)ccc1 + hydrogen atom ([H]) | 471 |
| C-H | [CH]=Cc1cccc(C=CCS(C)(=O)=O)c1 + hydrogen atom ([H]) | 464 |
| C-H | C=Cc1cccc(C=[C]CS(C)(=O)=O)c1 + hydrogen atom ([H]) | 462 |
| C-C | [CH]=Cc1cccc(C=C)c1 + [CH2]S(C)(=O)=O | 440 |
| C-H | [CH2]S(=O)(=O)CC=Cc1cccc(C=C)c1 + hydrogen atom ([H]) | 437 |
| C-H | C=Cc1cccc([C]=CCS(C)(=O)=O)c1 + hydrogen atom ([H]) | 437 |
| C-H | C=[C]c1cccc(C=CCS(C)(=O)=O)c1 + hydrogen atom ([H]) | 432 |
| C-H | C=Cc1cccc(C=C[CH]S(C)(=O)=O)c1 + hydrogen atom ([H]) | 348 |
| C-S | C=Cc1cccc(C=CC[S](=O)=O)c1 + methyl radical ([CH3]) | 302 |
| C-S | [CH2]C=Cc1cccc(C=C)c1 + C[S](=O)=O | 226 |

## C=Cc1cccc(C=CCSC)c1

| bond | radicals formed | bond dissociation enthalpy (kJ/mol) |
| --- | --- | --- |
| C-C | C=Cc1c[c]ccc1 + [CH]=CCSC | 490 |
| C-C | vinyl radical ([CH]=C) + CSCC=Cc1c[c]ccc1 | 484 |
| C-H | C=Cc1c[c]cc(C=CCSC)c1 + hydrogen atom ([H]) | 471 |
| C-H | C=Cc1[c]ccc(C=CCSC)c1 + hydrogen atom ([H]) | 471 |
| C-H | C=Cc1cc[c]c(C=CCSC)c1 + hydrogen atom ([H]) | 471 |
| C-H | C=Cc1[c]c(C=CCSC)ccc1 + hydrogen atom ([H]) | 466 |
| C-H | [CH]=Cc1cccc(C=CCSC)c1 + hydrogen atom ([H]) | 464 |
| C-H | C=Cc1cccc(C=[C]CSC)c1 + hydrogen atom ([H]) | 458 |
| C-H | C=Cc1cccc([C]=CCSC)c1 + hydrogen atom ([H]) | 436 |
| C-H | C=[C]c1cccc(C=CCSC)c1 + hydrogen atom ([H]) | 431 |
| C-C | [CH]=Cc1cccc(C=C)c1 + [CH2]SC | 396 |
| C-H | [CH2]SCC=Cc1cccc(C=C)c1 + hydrogen atom ([H]) | 393 |
| C-H | C=Cc1cccc(C=C[CH]SC)c1 + hydrogen atom ([H]) | 330 |
| C-S | C=Cc1cccc(C=CC[S])c1 + methyl radical ([CH3]) | 314 |
| C-S | [CH2]C=Cc1cccc(C=C)c1 + C[S] | 230 |